## Isomers of C11H8F3N, calculated (gas phase, 298.15 K, ±3 kJ/mol)

isomer: relative enthalpy (kJ/mol)
C#CC(=N)Cc1ccc(C(F)(F)F)cc1: 244
N#Cc1ccc([C@@H]2C[C@H]2C(F)(F)F)cc1: 130
N#Cc1ccc(C/C=C/C(F)(F)F)cc1: 113
N#CC/C=C/c1ccc(C(F)(F)F)cc1: 110
Fc1ccc(-c2ccc(C(F)F)[nH]2)cc1: 94
C=Cc1cccc2cc(C(F)(F)F)[nH]c12: 83
Cc1ccc2ccc(C(F)(F)F)cc2n1: 7
Nc1cccc2ccc(C(F)(F)F)cc12: 0